Computed conformers of OB(O)/N=C\C=C/CCl (isolated molecules, atoms numbered as in the SMILES, hydrogens last, from a machine-learned potential, ±0.004 eV):

conformer: shape | energy above the lowest (eV)
1: H10-O1-B2-O3 177°; O1-B2-O3-H11 -4°; O1-B2-N4-C5 -108°; N4-C5-C6-C7 178°; C6-C7-C8-Cl9 -116° | 0.000
2: H10-O1-B2-O3 4°; O1-B2-O3-H11 -176°; O1-B2-N4-C5 -74°; N4-C5-C6-C7 -175°; C6-C7-C8-Cl9 -118° | 0.007
3: H10-O1-B2-O3 178°; O1-B2-O3-H11 -178°; O1-B2-N4-C5 -90°; N4-C5-C6-C7 -179°; C6-C7-C8-Cl9 -113° | 0.050

16
OB(O)/N=C\C=C/CCl conformer 1, 0.000 eV
O 2.3058 -2.4877 0.6044
B 1.3741 -1.7214 1.2500
O 1.7187 -1.1011 2.4124
N 0.0178 -1.6334 0.7673
C -0.5524 -0.6504 0.2021
C 0.0943 0.6260 -0.1163
C -0.4828 1.6608 -0.7443
C -1.8908 1.7266 -1.2228
Cl -1.9151 1.8592 -3.0124
H 1.9488 -2.9162 -0.1738
H 2.6079 -1.3362 2.6844
H -1.5992 -0.7609 -0.0790
H 1.1303 0.7178 0.1884
H 0.1107 2.5445 -0.9427
H -2.3888 2.6177 -0.8513
H -2.4793 0.8549 -0.9664

16
OB(O)/N=C\C=C/CCl conformer 2, 0.007 eV
O -0.7890 1.8640 2.3770
B -0.4272 2.2288 1.1160
O 0.3876 3.3147 0.9464
N -0.9707 1.5250 -0.0204
C -0.6758 0.3602 -0.4311
C 0.3241 -0.5176 0.1837
C 0.7242 -1.7056 -0.2922
C 0.2598 -2.3532 -1.5491
Cl -0.5621 -3.9008 -1.1665
H -0.4566 2.4832 3.0296
H 0.5272 3.5222 0.0222
H -1.2082 -0.0244 -1.3007
H 0.7561 -0.1590 1.1106
H 1.4542 -2.2712 0.2733
H 1.1007 -2.6126 -2.1865
H -0.4443 -1.7537 -2.1125

16
OB(O)/N=C\C=C/CCl conformer 3, 0.050 eV
O -1.8919 1.5503 2.3067
B -0.7822 0.7623 2.3654
O -0.7743 -0.2026 3.3270
N 0.3659 0.9962 1.5129
C 0.5898 0.5117 0.3598
C -0.3065 -0.4068 -0.3504
C -0.0847 -0.9401 -1.5610
C 1.1217 -0.7277 -2.4069
Cl 0.6766 0.2036 -3.8744
H -1.8227 2.2265 1.6334
H 0.0459 -0.6953 3.3394
H 1.5073 0.8052 -0.1497
H -1.2296 -0.6547 0.1620
H -0.8434 -1.5815 -1.9915
H 1.5196 -1.6737 -2.7624
H 1.9083 -0.1734 -1.9105